Acidities (computed, isolated molecules, 298.15 K, ±0.6 kcal/mol):

Cc1ccc(C#CCC#N)cc1:

{"ion_formed": "Cc1ccc(C#C[CH-]C#N)cc1", "atom": "C", "deprotonation_enthalpy_kcal_per_mol": 343.8}

Cc1ccc(C#CCC(N)=O)cc1:

{"ion_formed": "Cc1ccc(C#C[CH-]C(N)=O)cc1", "atom": "C", "deprotonation_enthalpy_kcal_per_mol": 349.6}
{"ion_formed": "Cc1ccc(C#CCC([NH-])=O)cc1", "atom": "N", "deprotonation_enthalpy_kcal_per_mol": 357.7}